## Calculated conformers (isolated molecules, atoms numbered as in the SMILES, hydrogens last, from a machine-learned potential, ±0.1 kcal/mol)

### C1N[C@H]2CC[C@H]2C[C@@H]1COc1nnns1

| conformer | shape | ΔE (kcal/mol) |
| --- | --- | --- |
| 1 | C7-C8-C9-O10 176°; C8-C9-O10-C11 -81°; C9-O10-C11-N12 -4° | 0.00 |
| 2 | C7-C8-C9-O10 61°; C8-C9-O10-C11 -180°; C9-O10-C11-N12 0° | 0.40 |
| 3 | C7-C8-C9-O10 174°; C8-C9-O10-C11 180°; C9-O10-C11-N12 0°; C4 on C3 axial; C5 on C6 axial; C9 on C8 equatorial | 0.92 |
| 4 | C7-C8-C9-O10 -59°; C8-C9-O10-C11 -99°; C9-O10-C11-N12 -1° | 0.98 |

### C1N[C@H]2CC[C@@H]2C[C@H]1COc1nnns1

| conformer | shape | ΔE (kcal/mol) |
| --- | --- | --- |
| 1 | C7-C8-C9-O10 -57°; C8-C9-O10-C11 -78°; C9-O10-C11-N12 -4°; C4 on C3 equatorial; C5 on C6 equatorial; C9 on C8 axial | 0.00 |
| 2 | C7-C8-C9-O10 -168°; C8-C9-O10-C11 -177°; C9-O10-C11-N12 -2°; C4 on C3 equatorial; C5 on C6 equatorial; C9 on C8 axial | 0.02 |
| 3 | C7-C8-C9-O10 66°; C8-C9-O10-C11 93°; C9-O10-C11-N12 9°; C4 on C3 equatorial; C5 on C6 equatorial; C9 on C8 axial | 1.18 |

### C1N[C@H]2CC[C@@H]2C[C@@H]1COc1nnns1

| conformer | shape | ΔE (kcal/mol) |
| --- | --- | --- |
| 1 | C7-C8-C9-O10 172°; C8-C9-O10-C11 178°; C9-O10-C11-N12 0°; C4 on C3 equatorial; C5 on C6 equatorial; C9 on C8 equatorial | 0.00 |
| 2 | C7-C8-C9-O10 175°; C8-C9-O10-C11 -81°; C9-O10-C11-N12 -2°; C4 on C3 equatorial; C5 on C6 equatorial; C9 on C8 equatorial | 0.09 |
| 3 | C7-C8-C9-O10 -63°; C8-C9-O10-C11 -180°; C9-O10-C11-N12 -1°; C4 on C3 equatorial; C5 on C6 equatorial; C9 on C8 equatorial | 0.38 |
| 4 | C7-C8-C9-O10 61°; C8-C9-O10-C11 -177°; C9-O10-C11-N12 -1°; C4 on C3 equatorial; C5 on C6 equatorial; C9 on C8 equatorial | 0.44 |

### NC/C(CO)=N/O

| conformer | shape | ΔE (kcal/mol) |
| --- | --- | --- |
| 1 | H8-N1-C2-C3 -70°; N1-C2-C3-C4 -59°; C2-C3-C4-O5 -4°; C3-C4-O5-H14 49°; C3-N6-O7-H15 -179°; hydrogen bond O5-H···N1 2.06 Å | 0.00 |
| 2 | H8-N1-C2-C3 -168°; N1-C2-C3-C4 60°; C2-C3-C4-O5 117°; C3-C4-O5-H14 60°; C3-N6-O7-H15 -180°; hydrogen bond O5-H···O7 2.11 Å | 2.32 |
| 3 | H8-N1-C2-C3 -168°; N1-C2-C3-C4 59°; C2-C3-C4-O5 -66°; C3-C4-O5-H14 44°; C3-N6-O7-H15 -179°; hydrogen bond O5-H···N1 2.01 Å | 2.34 |
| 4 | H8-N1-C2-C3 58°; N1-C2-C3-C4 179°; C2-C3-C4-O5 118°; C3-C4-O5-H14 60°; C3-N6-O7-H15 -179°; hydrogen bond O5-H···O7 2.09 Å | 2.55 |